**Conformers, computed (isolated molecules, atoms numbered as in the SMILES, hydrogens last, machine-learned potential, ±0.004 eV)**

CP(C)NS(=O)(=O)C1CCNCC1

conformer  shape                                                                       energy above the lowest (eV)
1          C1-P2-N4-S5 46°; P2-N4-S5-O6 20°; N4-S5-C8-C9 -59°; S5 on C8 equatorial     0.000
2          C1-P2-N4-S5 59°; P2-N4-S5-O6 -8°; N4-S5-C8-C9 -62°; S5 on C8 equatorial     0.012
3          C1-P2-N4-S5 59°; P2-N4-S5-O6 -8°; N4-S5-C8-C9 -175°; S5 on C8 equatorial    0.025
4          C1-P2-N4-S5 168°; P2-N4-S5-O6 160°; N4-S5-C8-C9 -62°; S5 on C8 equatorial   0.030
5          C1-P2-N4-S5 172°; P2-N4-S5-O6 145°; N4-S5-C8-C9 -176°; S5 on C8 equatorial  0.048

CP(C)NS(=O)(=O)C[P@@](C)Sc1n[nH]c(NN)n1

conformer  shape                                                                                         energy above the lowest (eV)
1          C1-P2-N4-S5 37°; P2-N4-S5-O6 25°; N4-S5-C8-P9 -72°; S5-C8-P9-C10 -62°; C8-P9-S11-C12 80°      0.000
2          C1-P2-N4-S5 -125°; P2-N4-S5-O6 179°; N4-S5-C8-P9 65°; S5-C8-P9-C10 93°; C8-P9-S11-C12 -38°    0.087
3          C1-P2-N4-S5 -57°; P2-N4-S5-O6 -126°; N4-S5-C8-P9 -55°; S5-C8-P9-C10 180°; C8-P9-S11-C12 -45°  0.197
4          C1-P2-N4-S5 -135°; P2-N4-S5-O6 -178°; N4-S5-C8-P9 65°; S5-C8-P9-C10 88°; C8-P9-S11-C12 -60°   0.221
5          C1-P2-N4-S5 167°; P2-N4-S5-O6 159°; N4-S5-C8-P9 178°; S5-C8-P9-C10 79°; C8-P9-S11-C12 173°    0.228

CP(C)Nc1cc(S)cnn1

conformer  shape                                                   energy above the lowest (eV)
1          C1-P2-N4-C5 126°; P2-N4-C5-C6 6°; C6-C7-S8-H20 -179°    0.000
2          C1-P2-N4-C5 -136°; P2-N4-C5-C6 8°; C6-C7-S8-H20 0°      0.009
3          C1-P2-N4-C5 -51°; P2-N4-C5-C6 178°; C6-C7-S8-H20 -180°  0.029
4          C1-P2-N4-C5 54°; P2-N4-C5-C6 177°; C6-C7-S8-H20 0°      0.045

CP(C)Nc1cc2c(cc1Cl)[C@@H](C#CNN)CC2

conformer  shape                                                     energy above the lowest (eV)
1          C1-P2-N4-C5 -118°; P2-N4-C5-C6 -10°; C14-N15-N16-H30 32°  0.000
2          C1-P2-N4-C5 -159°; P2-N4-C5-C6 13°; C14-N15-N16-H30 32°   0.002
3          C1-P2-N4-C5 -157°; P2-N4-C5-C6 10°; C14-N15-N16-H30 83°   0.003
4          C1-P2-N4-C5 -148°; P2-N4-C5-C6 10°; C14-N15-N16-H30 -84°  0.021
5          C1-P2-N4-C5 116°; P2-N4-C5-C6 6°; C14-N15-N16-H30 -84°    0.045

CP(C)Nc1ccc2nncnc2c1

conformer  shape                                energy above the lowest (eV)
1          C1-P2-N4-C5 120°; P2-N4-C5-C6 10°    0.000
2          C1-P2-N4-C5 122°; P2-N4-C5-C6 -179°  0.004
3          C1-P2-N4-C5 117°; P2-N4-C5-C6 -175°  0.004
4          C1-P2-N4-C5 53°; P2-N4-C5-C6 180°    0.045

CP(C)Nc1ncco1

conformer  shape                                energy above the lowest (eV)
1          C1-P2-N4-C5 51°; P2-N4-C5-N6 0°      0.000
2          C1-P2-N4-C5 51°; P2-N4-C5-N6 -179°   0.064
3          C1-P2-N4-C5 131°; P2-N4-C5-N6 -178°  0.123
4          C1-P2-N4-C5 176°; P2-N4-C5-N6 0°     0.131

18
CP(C)Nc1ncco1 conformer 1, 0.000 eV
C 0.495 -0.415 2.231
P 0.763 -1.622 0.885
C 2.175 -0.823 0.044
N -0.540 -1.256 -0.183
C -0.914 -0.050 -0.691
N -0.378 1.115 -0.503
C -1.176 1.968 -1.269
C -2.146 1.261 -1.874
O -1.992 -0.062 -1.508
H 0.415 0.603 1.855
H 1.342 -0.486 2.915
H -0.406 -0.680 2.781
H 1.979 0.224 -0.177
H 2.398 -1.362 -0.876
H 3.042 -0.903 0.702
H -1.115 -2.025 -0.479
H -0.983 3.023 -1.321
H -2.961 1.487 -2.533

18
CP(C)Nc1ncco1 conformer 2, 0.064 eV
C -1.012 1.496 -1.401
P 0.786 1.471 -1.062
C 1.231 -0.077 -1.929
N 0.853 1.010 0.590
C 0.279 -0.026 1.268
N 0.387 -0.280 2.534
C -0.381 -1.431 2.701
C -0.907 -1.802 1.520
O -0.485 -0.891 0.569
H -1.497 0.548 -1.177
H -1.149 1.727 -2.458
H -1.477 2.291 -0.819
H 0.578 -0.908 -1.671
H 2.262 -0.336 -1.697
H 1.164 0.111 -3.002
H 1.402 1.595 1.196
H -0.492 -1.901 3.661
H -1.541 -2.596 1.177

18
CP(C)Nc1ncco1 conformer 3, 0.123 eV
C 1.924 1.522 -0.926
P 0.925 0.924 0.487
C 0.016 2.474 0.839
N -0.288 0.068 -0.371
C -0.710 -1.205 -0.122
N -1.605 -1.863 -0.789
C -1.660 -3.090 -0.129
C -0.791 -3.092 0.897
O -0.160 -1.862 0.915
H 1.308 2.006 -1.685
H 2.457 0.686 -1.376
H 2.658 2.241 -0.561
H -0.750 2.283 1.589
H 0.714 3.209 1.242
H -0.451 2.886 -0.056
H -0.767 0.477 -1.159
H -2.322 -3.874 -0.448
H -0.498 -3.792 1.655

18
CP(C)Nc1ncco1 conformer 4, 0.131 eV
C 1.964 -2.058 -0.097
P 0.240 -1.488 -0.318
C -0.354 -1.713 1.401
N 0.615 0.199 -0.338
C -0.354 1.130 -0.562
N -1.612 0.930 -0.787
C -2.114 2.217 -0.987
C -1.124 3.117 -0.847
O 0.039 2.423 -0.570
H 2.460 -1.565 0.742
H 2.532 -1.882 -1.009
H 1.950 -3.131 0.094
H -1.324 -1.228 1.501
H -0.485 -2.778 1.596
H 0.338 -1.297 2.134
H 1.427 0.548 0.147
H -3.151 2.391 -1.207
H -1.047 4.185 -0.890